## Electron affinities of radicals, computed (isolated molecules, 298.15 K, from a machine-learned potential, ±2 kJ/mol)

{"radical": "CC(C)c1cc(C[O])cc(S(C)(=O)=O)c1", "anion": "CC(C)c1cc(C[O-])cc(S(C)(=O)=O)c1", "electron_affinity_kj_per_mol": 248}
{"radical": "[CH2]S(=O)(=O)c1cc(CO)cc(C(C)C)c1", "anion": "[CH2-]S(=O)(=O)c1cc(CO)cc(C(C)C)c1", "electron_affinity_kj_per_mol": 223}
{"radical": "[C]#CCOC(=O)C(O)C(C)=O", "anion": "[C-]#CCOC(=O)C(O)C(C)=O", "electron_affinity_kj_per_mol": 359}
{"radical": "C#CCOC(=O)[C](O)C(C)=O", "anion": "C#CCOC(=O)[C-](O)C(C)=O", "electron_affinity_kj_per_mol": 225}
{"radical": "C#CCOC(=O)C([O])C(C)=O", "anion": "C#CCOC(=O)C([O-])C(C)=O", "electron_affinity_kj_per_mol": 275}
{"radical": "C#CCOC(=O)C(O)C([CH2])=O", "anion": "C#CCOC(=O)C(O)C([CH2-])=O", "electron_affinity_kj_per_mol": 256}
{"radical": "[CH2]S(=O)CC(N)c1ccc(N)cc1", "anion": "[CH2-]S(=O)CC(N)c1ccc(N)cc1", "electron_affinity_kj_per_mol": 185}
{"radical": "CS(=O)[CH]C(N)c1ccc(N)cc1", "anion": "CS(=O)[CH-]C(N)c1ccc(N)cc1", "electron_affinity_kj_per_mol": 178}
{"radical": "CS(=O)CC([NH])c1ccc(N)cc1", "anion": "CS(=O)CC([NH-])c1ccc(N)cc1", "electron_affinity_kj_per_mol": 167}
{"radical": "CS(=O)CC(N)c1ccc([NH])cc1", "anion": "CS(=O)CC(N)c1ccc([NH-])cc1", "electron_affinity_kj_per_mol": 184}